Tautomers (calculated, isolated molecules, 298.15 K, ±3 kJ/mol)

tautomer A: tautomer B, ΔH (A to B) (kJ/mol), ΔG (A to B) (kJ/mol)
CCC(Cc1ccc(C(F)(F)F)cc1)OC(C)=O: C=C(O)OC(CC)Cc1ccc(C(F)(F)F)cc1, 112, 115
CCC(Cc1ccncc1)OC(C)=O: C=C(O)OC(CC)Cc1ccncc1, 115, 119
CCCC(C)OC(C)=O: C=C(O)OC(C)CCC, 110, 113
CCCC(OC(C)=O)OC(C)=O: C=C(O)OC(CCC)OC(=C)O, 217, 223
CCCC(OC(C)=O)OC(C)=O: C=C(O)OC(CCC)OC(C)=O, 102, 107
COC(=O)C(CCC(C)=O)OC(C)=O: COC(O)=C(CC=C(C)O)OC(C)=O, 163, 162
COC(=O)C(CCC(C)=O)OC(C)=O: C=C(O)CCC(OC(=C)O)=C(O)OC, 275, 279
COC(=O)C(CCC(C)=O)OC(C)=O: COC(=O)C(CC=C(C)O)OC(C)=O, 45, 46
COC(=O)C(CCC(C)=O)OC(C)=O: C=C(O)OC(CC=C(C)O)C(=O)OC, 159, 161
COC(=O)CC(CC(C)=O)OC(C)=O: C=C(O)CC(C=C(O)OC)OC(C)=O, 158, 158
COC(=O)CC(CC(C)=O)OC(C)=O: C=C(O)CC(C=C(O)OC)OC(=C)O, 270, 275
COC(=O)CC(CC(C)=O)OC(C)=O: C=C(O)OC(C=C(C)O)CC(=O)OC, 154, 158
COC(=O)CC(CC(C)=O)OC(C)=O: COC(=O)CC(C=C(C)O)OC(C)=O, 41, 45